Bond lengths and angles, computed (isolated molecules, atoms numbered as in the SMILES, hydrogens last)

OB(O[C@@H](O)c1csnn1)[C@]1(C(F)(F)F)OCN[C@@H]1Cl:

bond,length (Å)
O1-B2,1.356
B2-O3,1.347
O3-C4,1.434
C4-O5,1.374
C4-C6,1.504
C6:C7,1.368
C7:S8,1.684
S8:N9,1.678
N9:N10,1.287
B2-C11,1.606
C11-C12,1.529
C12-F13,1.344
C12-F14,1.334
C12-F15,1.333
C11-O16,1.425
O16-C17,1.450
C17-N18,1.439
N18-C19,1.438
C19-Cl20,1.795
N10:C6,1.362
C19-C11,1.541
O1-H21,0.964
C4-H22,1.088
O5-H23,0.965
C7-H24,1.076
C17-H25,1.086
C17-H26,1.088
N18-H27,1.011
C19-H28,1.083

angle,value (degrees)
O1-B2-O3,122.5
O1-B2-C11,118.7
O3-B2-C11,118.8
B2-O3-C4,120.1
O3-C4-O5,109.1
O3-C4-C6,108.2
O5-C4-C6,111.8
C4-C6-C7,128.1
C4-C6-N10,118.1
C7-C6-N10,113.9
C6-C7-S8,107.5
C7-S8-N9,93.4
S8-N9-N10,110.9
N9-N10-C6,114.3

OB(O[C@@H](O)c1csnn1)[C@]1(C(F)(F)F)OCN[C@H]1Cl:

bond,length (Å)
O1-B2,1.349
B2-O3,1.353
O3-C4,1.429
C4-O5,1.381
C4-C6,1.503
C6:C7,1.368
C7:S8,1.683
S8:N9,1.675
N9:N10,1.288
B2-C11,1.604
C11-C12,1.527
C12-F13,1.340
C12-F14,1.330
C12-F15,1.339
C11-O16,1.432
O16-C17,1.451
C17-N18,1.433
N18-C19,1.451
C19-Cl20,1.758
N10:C6,1.361
C19-C11,1.558
O1-H21,0.964
C4-H22,1.088
O5-H23,0.965
C7-H24,1.077
C17-H25,1.085
C17-H26,1.090
N18-H27,1.014
C19-H28,1.089

angle,value (degrees)
O1-B2-O3,122.5
O1-B2-C11,119.0
O3-B2-C11,118.4
B2-O3-C4,119.2
O3-C4-O5,110.8
O3-C4-C6,106.4
O5-C4-C6,111.6
C4-C6-C7,128.2
C4-C6-N10,118.0
C7-C6-N10,113.8
C6-C7-S8,107.6
C7-S8-N9,93.4
S8-N9-N10,110.9
N9-N10-C6,114.4

OB(O/C=C/[C@@]12CCCC[C@@H]1CCOC2)[C@@H]1CCCS1:

bond,length (Å)
O1-B2,1.359
B2-O3,1.371
O3-C4,1.372
C4=C5,1.329
C5-C6,1.506
C6-C7,1.534
C7-C8,1.527
C8-C9,1.525
C9-C10,1.526
C10-C11,1.529
C11-C12,1.529
C12-C13,1.516
C13-O14,1.416
O14-C15,1.412
B2-C16,1.577
C16-C17,1.526
C17-C18,1.523
C18-C19,1.523
C19-S20,1.827
C11-C6,1.548
S20-C16,1.845
C15-C6,1.538
O1-H21,0.960
C4-H22,1.082
C5-H23,1.086
C7-H24,1.093
C7-H25,1.092
C8-H26,1.091
C8-H27,1.092
C9-H28,1.091
C9-H29,1.092
C10-H30,1.093
C10-H31,1.093
C11-H32,1.097
C12-H33,1.090
C12-H34,1.093
C13-H35,1.099
C13-H36,1.088
C15-H37,1.090
C15-H38,1.099
C16-H39,1.093
C17-H40,1.091
C17-H41,1.091
C18-H42,1.090
C18-H43,1.091
C19-H44,1.088
C19-H45,1.087

angle,value (degrees)
O1-B2-O3,116.9
O1-B2-C16,119.0
O3-B2-C16,124.1
B2-O3-C4,123.1
O3-C4-C5,120.6
C4-C5-C6,126.0
C5-C6-C7,113.5
C5-C6-C11,109.1
C5-C6-C15,105.9
C7-C6-C11,110.3
C7-C6-C15,109.5
C11-C6-C15,108.4
C6-C7-C8,113.4
C7-C8-C9,111.4

OB(OC[C@@H]1Cc2nscc2S1)c1ccccn1:

bond,length (Å)
O1-B2,1.354
B2-O3,1.359
O3-C4,1.416
C4-C5,1.520
C5-C6,1.541
C6-C7,1.496
C7:N8,1.310
N8:S9,1.654
S9:C10,1.713
C10:C11,1.364
C11-S12,1.746
B2-C13,1.571
C13:C14,1.394
C14:C15,1.389
C15:C16,1.388
C16:C17,1.392
C17:N18,1.332
S12-C5,1.846
N18:C13,1.351
C11:C7,1.421
O1-H19,0.966
C4-H20,1.089
C4-H21,1.092
C5-H22,1.089
C6-H23,1.091
C6-H24,1.089
C10-H25,1.077
C14-H26,1.082
C15-H27,1.081
C16-H28,1.080
C17-H29,1.083

angle,value (degrees)
O1-B2-O3,122.2
O1-B2-C13,119.4
O3-B2-C13,118.4
B2-O3-C4,121.2
O3-C4-C5,108.8
C4-C5-C6,112.1
C4-C5-S12,110.5
C6-C5-S12,107.4
C5-C6-C7,106.6
C6-C7-N8,128.5
C6-C7-C11,114.5
N8-C7-C11,117.0
C7-N8-S9,108.4
N8-S9-C10,96.0

OB(OCN[C@@H]1CC[C@@H]2CCCC[C@H]2C1)c1nn[nH]n1:

bond,length (Å)
O1-B2,1.365
B2-O3,1.342
O3-C4,1.451
C4-N5,1.420
N5-C6,1.467
C6-C7,1.526
C7-C8,1.524
C8-C9,1.525
C9-C10,1.524
C10-C11,1.525
C11-C12,1.525
C12-C13,1.525
C13-C14,1.525
C14-C15,1.526
B2-C16,1.569
C16:N17,1.362
N17:N18,1.304
N18:N19,1.322
N19:N20,1.318
C15-C6,1.526
N20:C16,1.335
C14-C9,1.531
O1-H21,0.960
C4-H22,1.085
C4-H23,1.088
N5-H24,1.011
C6-H25,1.097
C7-H26,1.091
C7-H27,1.093
C8-H28,1.094
C8-H29,1.092
C9-H30,1.100
C10-H31,1.096
C10-H32,1.093
C11-H33,1.091
C11-H34,1.094
C12-H35,1.094
C12-H36,1.091
C13-H37,1.096
C13-H38,1.093
C14-H39,1.096
C15-H40,1.095
C15-H41,1.095
N19-H42,1.006

angle,value (degrees)
O1-B2-O3,121.5
O1-B2-C16,119.2
O3-B2-C16,119.3
B2-O3-C4,119.4
O3-C4-N5,114.6
C4-N5-C6,116.9
N5-C6-C7,111.4
N5-C6-C15,108.3
C7-C6-C15,110.0
C6-C7-C8,112.0
C7-C8-C9,111.2
C8-C9-C10,112.1
C8-C9-C14,110.7
C10-C9-C14,110.6